Enthalpies of isomers (calculated, gas phase, 298.15 K):

C11H10N2 (±0.02 eV):

| isomer | ΔH relative to the lowest isomer listed (eV) |
| --- | --- |
| CC(C)c1cc(C#N)ccc1C#N | 0.350 |
| c1ccc2c3c(cnc2c1)NCC3 | 0.000 |

C9H16O2 (±0.009 eV):

| isomer | ΔH relative to the lowest isomer listed (eV) |
| --- | --- |
| CC(=O)[C@@H]1CC[C@@H](CCO)C1 | 0.000 |
| CC(=O)[C@@H]1CC[C@H](CCO)C1 | 0.014 |

C5H10BClO3 (±0.02 eV):

| isomer | ΔH relative to the lowest isomer listed (eV) |
| --- | --- |
| CC(=O)[C@@H](Cl)CCB(O)O | 0.000 |
| O=CC[C@@H](CCCl)B(O)O | 0.295 |

C10H17F3N2O (±0.011 eV):

| isomer | ΔH relative to the lowest isomer listed (eV) |
| --- | --- |
| FC(F)(F)O[C@@]12CCCCCC[C@H]1CNN2 | 0.000 |
| FC(F)(F)O[C@@]12CCCCCC[C@@H]1CNN2 | 0.066 |

C8H11N (±0.018 eV):

| isomer | ΔH relative to the lowest isomer listed (eV) |
| --- | --- |
| NC[C@H]1[C@@H]2C=CC=C[C@@H]21 | 0.207 |
| C=C(C)N1C=CC=CC1 | 0.077 |
| C=CCN1C=CC=CC1 | 0.465 |
| NCC1C=CC=CC=C1 | 0.000 |
| C1=CCN(C2CC2)C=C1 | 0.650 |

C15H13N3 (±0.012 eV):

| isomer | ΔH relative to the lowest isomer listed (eV) |
| --- | --- |
| N#Cc1ccc(/C=N/Cc2ccc(N)cc2)cc1 | 0.000 |
| N#Cc1ccc(/C=N\Cc2ccc(N)cc2)cc1 | 0.236 |

C11H14N2O (±0.03 eV):

| isomer | ΔH relative to the lowest isomer listed (eV) |
| --- | --- |
| C=C[C@@H](N)N/C=C\Oc1ccccc1 | 0.403 |
| C=C[C@@H](N/C=C\O)c1ccc(N)cc1 | 0.000 |

C11H13N (±0.01 eV):

| isomer | ΔH relative to the lowest isomer listed (eV) |
| --- | --- |
| C=CC/C=C/c1ccc(N)cc1 | 0.000 |
| C=CC/C=C\c1ccc(N)cc1 | 0.052 |